**Tautomeric equilibria, calculated (gas phase, 298.15 K, from a machine-learned potential, ±1.3 kJ/mol)**

| tautomer A | tautomer B | ΔH (A to B) (kJ/mol) | ΔG (A to B) (kJ/mol) | B at equilibrium (%) |
| --- | --- | --- | --- | --- |
| C1Cc2n[nH]nc21 | C1Cc2[nH]nnc21 | 17 | 14 | <1 |
| N=CCCC=N | NC=CC=CN | -9 | -6 | 92 |
| N=CCC=CN | NC=CC=CN | -11 | -8 | 96 |
| CN(C)C=CC=C(O)O | CN(C)C=CCC(=O)O | -64 | -70 | >99 |